Relaxed molecules, computed positions (Å). Atoms in the order of the SMILES, hydrogens last

C=C[C@H](OC(C)=O)C(C)C

Bonds of each atom but hydrogen, with their lengths:
C1: C2 1.33, H11 1.07, H12 1.08
C2: C1 1.33, C3 1.49, H13 1.09
C3: C2 1.49, O4 1.45, C8 1.53, H14 1.10
O4: C3 1.45, C5 1.35
C5: O4 1.35, C6 1.50, O7 1.20
C6: C5 1.50, H15 1.08, H16 1.09, H17 1.08
O7: C5 1.20
C8: C3 1.53, C9 1.52, C10 1.53, H18 1.09
C9: C8 1.52, H19 1.09, H20 1.09, H21 1.10
C10: C8 1.53, H22 1.08, H23 1.10, H24 1.08

Double bonds: C1=C2, C5=O7

atom,x (Å),y (Å),z (Å)
C1,-0.74,-2.86,0.24
C2,-0.82,-1.70,-0.41
C3,-0.09,-0.47,0.00
O4,-1.10,0.54,0.25
C5,-1.10,1.14,1.46
C6,-2.22,2.13,1.54
O7,-0.32,0.90,2.34
C8,0.87,0.06,-1.06
C9,1.95,-0.97,-1.35
C10,1.50,1.38,-0.61
H11,-1.27,-3.73,-0.10
H12,-0.13,-2.96,1.13
H13,-1.44,-1.61,-1.30
H14,0.45,-0.64,0.94
H15,-2.19,2.63,2.50
H16,-3.18,1.62,1.43
H17,-2.14,2.85,0.74
H18,0.29,0.24,-1.97
H19,2.64,-0.59,-2.10
H20,1.53,-1.91,-1.71
H21,2.53,-1.18,-0.44
H22,2.05,1.24,0.31
H23,0.74,2.15,-0.44
H24,2.18,1.75,-1.37

C#C[C@H]1CC[C@H]1[C@@H]1CO1

Bonds of each atom but hydrogen, with their lengths:
C1: C2 1.20, H10 1.06
C2: C1 1.20, C3 1.46
C3: C2 1.46, C4 1.55, C6 1.56, H11 1.08
C4: C3 1.55, C5 1.55, H12 1.08, H13 1.09
C5: C4 1.55, C6 1.54, H14 1.08, H15 1.09
C6: C3 1.56, C5 1.54, C7 1.49, H16 1.10
C7: C6 1.49, C8 1.47, O9 1.43, H17 1.08
C8: C7 1.47, O9 1.43, H18 1.08, H19 1.08
O9: C7 1.43, C8 1.43

Triple bond: C1#C2

atom,x (Å),y (Å),z (Å)
C1,1.43,0.17,-2.61
C2,0.49,-0.15,-1.93
C3,-0.62,-0.56,-1.08
C4,-0.42,-1.98,-0.48
C5,0.19,-1.32,0.78
C6,-0.51,-0.01,0.38
C7,0.18,1.29,0.63
C8,-0.15,2.11,1.80
O9,-0.62,2.47,0.50
H10,2.24,0.46,-3.23
H11,-1.56,-0.37,-1.58
H12,0.19,-2.67,-1.04
H13,-1.39,-2.43,-0.26
H14,-0.05,-1.74,1.75
H15,1.27,-1.22,0.68
H16,-1.52,0.04,0.81
H17,1.17,1.38,0.20
H18,0.60,2.77,2.21
H19,-0.92,1.77,2.48